Bond dissociation enthalpy by substituent, computed (gas phase, 298.15 K, from a machine-learned potential, ±0.5 kcal/mol)

substituent: molecule | product | bond dissociation enthalpy (kcal/mol)
benzyl: NC(=O)C1CC(=O)N(Cc2ccccc2)C1 | NC(=O)C1[CH]N(Cc2ccccc2)C(=O)C1 + [H] | 92.0
isopropyl: CC(C)N1CC(C(N)=O)CC1=O | CC(C)N1[CH]C(C(N)=O)CC1=O + [H] | 92.1
tert-butyl: CC(C)(C)N1CC(C(N)=O)CC1=O | CC(C)(C)N1[CH]C(C(N)=O)CC1=O + [H] | 92.2
methyl: CN1CC(C(N)=O)CC1=O | CN1[CH]C(C(N)=O)CC1=O + [H] | 92.4
methylthio: CSN1CC(C(N)=O)CC1=O | CSN1[CH]C(C(N)=O)CC1=O + [H] | 93.8
formyl: NC(=O)C1CC(=O)N(C=O)C1 | NC(=O)C1[CH]N(C=O)C(=O)C1 + [H] | 94.6
carbamoyl: NC(=O)C1CC(=O)N(C(N)=O)C1 | NC(=O)C1[CH]N(C(N)=O)C(=O)C1 + [H] | 94.9
fluoro: NC(=O)C1CC(=O)N(F)C1 | NC(=O)C1[CH]N(F)C(=O)C1 + [H] | 95.8

formyl: CS(=O)(=O)C1CC(=O)N(C=O)C1 | CS(=O)(=O)[C]1CC(=O)N(C=O)C1 + [H] | 98.2
methoxycarbonyl: COC(=O)N1CC(S(C)(=O)=O)CC1=O | COC(=O)N1C[C](S(C)(=O)=O)CC1=O + [H] | 98.3
carbamoyl: CS(=O)(=O)C1CC(=O)N(C(N)=O)C1 | CS(=O)(=O)[C]1CC(=O)N(C(N)=O)C1 + [H] | 98.3
cyclopropyl: CS(=O)(=O)C1CC(=O)N(C2CC2)C1 | CS(=O)(=O)[C]1CC(=O)N(C2CC2)C1 + [H] | 98.4
trifluoromethyl: CS(=O)(=O)C1CC(=O)N(C(F)(F)F)C1 | CS(=O)(=O)[C]1CC(=O)N(C(F)(F)F)C1 + [H] | 98.6
phenyl: CS(=O)(=O)C1CC(=O)N(c2ccccc2)C1 | CS(=O)(=O)[C]1CC(=O)N(c2ccccc2)C1 + [H] | 98.7
chloro: CS(=O)(=O)C1CC(=O)N(Cl)C1 | CS(=O)(=O)[C]1CC(=O)N(Cl)C1 + [H] | 98.9
hydroxy: CS(=O)(=O)C1CC(=O)N(O)C1 | CS(=O)(=O)[C]1CC(=O)N(O)C1 + [H] | 99.0

carbamoyl: CSCCCCC(N)=O | CS[CH]CCCC(N)=O + [H] | 91.8
hydroxy: CSCCCCO | CS[CH]CCCO + [H] | 91.8
trifluoromethyl: CSCCCCC(F)(F)F | CS[CH]CCCC(F)(F)F + [H] | 92.0
acetamido: CSCCCCNC(C)=O | CS[CH]CCCNC(C)=O + [H] | 92.2
diazomethyl: CSCCCCC=[N+]=[N-] | CS[CH]CCCC=[N+]=[N-] + [H] | 92.3
H: CCCCSC | CCC[CH]SC + [H] | 92.6
benzyl: CSCCCCCc1ccccc1 | CS[CH]CCCCc1ccccc1 + [H] | 92.7
isopropyl: CSCCCCC(C)C | CS[CH]CCCC(C)C + [H] | 92.7